Tautomeric equilibria (computed, gas phase, 298.15 K, from a machine-learned potential, ±0.4 kcal/mol):

| tautomer A | tautomer B | ΔH (A to B) (kcal/mol) | ΔG (A to B) (kcal/mol) |
| --- | --- | --- | --- |
| NC(O)=COC(=O)c1cccc(N)c1 | NC(=O)COC(=O)c1cccc(N)c1 | -24.3 | -23.7 |
| N=C(O)COC(=O)c1cccc(N)c1 | NC(=O)COC(=O)c1cccc(N)c1 | -11.5 | -11.4 |
| N=C(O)C1=NNCC1 | NC(=O)C1=NNCC1 | -11.5 | -12.3 |
| N=C(O)C1CCN=N1 | NC(=O)C1=NNCC1 | -17.9 | -18.2 |
| NC(O)=C1CCN=N1 | NC(=O)C1=NNCC1 | -20.0 | -20.0 |
| NC(=O)C1CCN=N1 | NC(=O)C1=NNCC1 | -4.7 | -4.7 |
| CS(=O)(=O)c1cc[nH]c(=N)c1 | CS(=O)(=O)c1ccnc(N)c1 | -13.8 | -13.8 |
| CC(O)=NCOC(=O)COC(F)(F)F | CC(=O)NCOC(=O)COC(F)(F)F | -14.2 | -14.5 |
| CC(=O)NCOC(O)=COC(F)(F)F | CC(=O)NCOC(=O)COC(F)(F)F | -25.2 | -25.5 |
| C=C(O)NCOC(O)=COC(F)(F)F | CC(=O)NCOC(=O)COC(F)(F)F | -50.5 | -50.8 |
| C=C(O)NCOC(=O)COC(F)(F)F | CC(=O)NCOC(=O)COC(F)(F)F | -25.0 | -26.5 |
| C=C(O)Oc1cccc(CN)n1 | CC(=O)Oc1cccc(CN)n1 | -20.7 | -21.8 |
| NCCN=CC=C(N)O | NCCN=CCC(N)=O | -9.4 | -9.5 |
| N=C(O)CC=NCCN | NCCN=CCC(N)=O | -13.8 | -13.5 |
| NCCNC=CC(N)=O | NCCN=CCC(N)=O | 2.6 | 2.9 |
| N=C(O)C=CNCCN | NCCN=CCC(N)=O | -11.3 | -11.2 |
| C=C(C)C=Cc1cccc(C=C(O)O)c1 | C=C(C)C=Cc1cccc(CC(=O)O)c1 | -21.0 | -20.9 |
| C#CCOC(O)C(=C)N | C#CCOC(=O)C(C)N | -21.3 | -22.0 |
| C#CCOC(O)=C(C)N | C#CCOC(=O)C(C)N | -23.9 | -23.9 |
| C#CCOC(O)C(C)=N | C#CCOC(=O)C(C)N | -16.1 | -16.4 |
| NC(C=S)C(F)F | N=C(CS)C(F)F | -7.2 | -7.6 |
| NC(=CS)C(F)F | N=C(CS)C(F)F | 0.7 | 0.9 |
| NC(CS)=C(F)F | N=C(CS)C(F)F | -8.6 | -8.8 |
| N=C(O)c1ccc(F)nn1 | NC(=O)c1ccc(F)nn1 | -14.5 | -14.8 |
| C=C(O)OC=NCc1ccc(OC)cc1 | COc1ccc(CN=COC(C)=O)cc1 | -20.9 | -22.1 |
| CC(C)COC(O)=C(O)C(C)C | CC(C)COC(=O)C(O)C(C)C | -28.2 | -27.6 |
| CC(C)COC(O)C(=O)C(C)C | CC(C)COC(=O)C(O)C(C)C | -15.8 | -15.6 |
| CC(C)=C(O)C(O)OCC(C)C | CC(C)COC(=O)C(O)C(C)C | -25.6 | -24.6 |